## Computed vibrations of O=C(NCBr)c1cccc(Br)c1, C8H7Br2NO (gas phase, harmonic)

Frequencies (harmonic, cm-1): 21, 33, 66, 104, 142, 183, 247, 283, 306, 328, 382, 425, 468, 506, 547, 608, 659, 687, 717, 757, 820, 822, 899, 943, 978, 1006, 1013, 1068, 1099, 1123, 1182, 1186, 1245, 1273, 1301, 1324, 1338, 1444, 1475, 1506, 1550, 1615, 1642, 1754, 3136, 3194, 3197, 3214, 3219, 3220, 3656
Zero-point energy: 3.714 eV
Entropy at 298.15 K (vibrations below 60 cm^-1 counted as 60): 465.4 J/(mol K)
Rotational constants (GHz): 0.798, 0.192, 0.160